## Electron affinities of radicals (computed, gas phase, 298.15 K, ±0.6 kcal/mol)

radical: anion | electron affinity (kcal/mol)
- [CH2]C(=O)CC(=O)c1cccc(C2CC2)c1: [CH2-]C(=O)CC(=O)c1cccc(C2CC2)c1 | 56.4
- CC(=O)[CH]C(=O)c1cccc(C2CC2)c1: CC(=O)[CH-]C(=O)c1cccc(C2CC2)c1 | 67.2
- [CH2]C(=O)CC(=O)c1cccc(C=O)c1: [CH2-]C(=O)CC(=O)c1cccc(C=O)c1 | 59.0
- CC(=O)[CH]C(=O)c1cccc(C=O)c1: CC(=O)[CH-]C(=O)c1cccc(C=O)c1 | 74.8
- [CH2]C(=O)CC(=O)c1cccc(NC(C)=O)c1: [CH2-]C(=O)CC(=O)c1cccc(NC(C)=O)c1 | 58.5
- CC(=O)[CH]C(=O)c1cccc(NC(C)=O)c1: CC(=O)[CH-]C(=O)c1cccc(NC(C)=O)c1 | 71.1
- CC(=O)CC(=O)c1cccc([N]C(C)=O)c1: CC(=O)CC(=O)c1cccc([N-]C(C)=O)c1 | 72.2
- [CH2]C(=O)Nc1cccc(C(=O)CC(C)=O)c1: [CH2-]C(=O)Nc1cccc(C(=O)CC(C)=O)c1 | 52.7
- [CH2]C(=O)CC(=O)c1cccc(S(C)(=O)=O)c1: [CH2-]C(=O)CC(=O)c1cccc(S(C)(=O)=O)c1 | 64.6
- CC(=O)[CH]C(=O)c1cccc(S(C)(=O)=O)c1: CC(=O)[CH-]C(=O)c1cccc(S(C)(=O)=O)c1 | 76.6
- [CH2]S(=O)(=O)c1cccc(C(=O)CC(C)=O)c1: [CH2-]S(=O)(=O)c1cccc(C(=O)CC(C)=O)c1 | 61.8